Isomers, computed (isolated molecules, 298.15 K):

**C15H16ClF3N2O3 (±0.3 kcal/mol)**

isomer	enthalpy above the lowest of these (kcal/mol)
O=C(O)[C@@H]1CC[C@@H](Cl)[C@@H]([C@H](O)c2ccc(/C=C\C(F)(F)F)cn2)N1	8.1
O=C(O)[C@@H]1CC[C@@H](Cl)[C@H]([C@H](O)c2ccc(/C=C\C(F)(F)F)cn2)N1	1.8
O=C(O)[C@@H]1CC[C@@H](Cl)[C@@H]([C@H](O)c2ccc(/C=C/C(F)(F)F)cn2)N1	0.8
O=C(O)[C@@H]1CC[C@H](Cl)[C@@H]([C@@H](O)c2ccc(/C=C/C(F)(F)F)cn2)N1	0.0

**C5H9FS (±0.17 kcal/mol)**

isomer	enthalpy above the lowest of these (kcal/mol)
F[C@@H]1CCC[C@@H]1S	0.3
F[C@@H]1CCC[C@H]1S	0.0

**C14H17F3 (±0.3 kcal/mol)**

isomer	enthalpy above the lowest of these (kcal/mol)
CC(C)[C@@H]1CC[C@@H]1c1ccc(C(F)(F)F)cc1	2.2
CC(C)[C@@H]1CC[C@H]1c1ccc(C(F)(F)F)cc1	0.0

**C15H22BNO5 (±0.3 kcal/mol)**

isomer	enthalpy above the lowest of these (kcal/mol)
C#C[C@@]1(O[C@@H]2CC[C@@]3(C(C)=O)OC[C@@H]23)CCN[C@@H](B(O)O)C1	4.2
C#C[C@@]1(O[C@@H]2CC[C@]3(C(C)=O)OC[C@H]23)CCN[C@@H](B(O)O)C1	3.2
C#C[C@@]1(O[C@@H]2CC[C@]3(C(C)=O)OC[C@H]23)CCN[C@H](B(O)O)C1	0.0

**C13H17NO (±0.2 kcal/mol)**

isomer	enthalpy above the lowest of these (kcal/mol)
C/N=C(\CCC(C)=O)Cc1ccccc1	1.2
C/N=C(/CCC(C)=O)Cc1ccccc1	0.0

**C3H8O (±0.2 kcal/mol)**

isomer	enthalpy above the lowest of these (kcal/mol)
1-propanol (CCCO)	4.3
2-propanol (CC(C)O)	0.0

**C8H10N2O2Si (±0.2 kcal/mol)**

isomer	enthalpy above the lowest of these (kcal/mol)
O=[N+]([O-])c1ccc([C@@H]2N[C@@H]2[SiH3])cc1	1.2
O=[N+]([O-])c1ccc([C@@H]2N[C@H]2[SiH3])cc1	0.0

**C9H20N2O (±0.5 kcal/mol)**

isomer	enthalpy above the lowest of these (kcal/mol)
CC(C)N1CCO[C@@H](N(C)C)C1	41.3
CC(C)CNC(=O)[C@@H](N)C(C)C	0.0